Electron affinities of radicals, calculated (isolated molecules, 298.15 K, from a machine-learned potential, ±0.02 eV)

radical                          anion                             electron affinity (eV)
[O]C1(C(F)F)CCC1                 [O-]C1(C(F)F)CCC1                 2.479
[O]C(c1nncs1)C1CCC(NCn2cccn2)S1  [O-]C(c1nncs1)C1CCC(NCn2cccn2)S1  3.332